Computed positions (Å) and forces (eV/Å, ±0.009), one bond to hydrogen stretched or pressed. Atoms in the order of the SMILES, hydrogens last

| molecule | bond | relaxed length (Å) | length (Å) | force on H, away from its neighbour (eV/Å) | energy above the relaxed shape (eV) |
| --- | --- | --- | --- | --- | --- |
| C#CC[C@H](C=C)S/C=C/C1CC1 | C5–H17 | 1.085 | 1.194 | -2.717 | 0.162 |

# C#CC[C@H](C=C)S/C=C/C1CC1

C1: at (0.020, -3.225, 4.228); force (0.011, 0.062, -0.025)
C2: at (0.214, -2.118, 3.793); force (-0.002, -0.060, 0.025)
C3: at (0.439, -0.786, 3.240); force (-0.027, 0.015, -0.012)
C4: at (0.401, -0.789, 1.706); force (0.113, 0.063, 0.062)
C5: at (1.490, -1.617, 1.112); force (2.276, 0.497, 0.820)
C6: at (1.289, -2.558, 0.192); force (0.174, -0.003, 0.021)
S7: at (0.575, 0.960, 1.202); force (-0.012, -0.009, -0.005)
C8: at (0.328, 0.816, -0.526); force (0.007, -0.003, -0.015)
C9: at (-0.459, 1.661, -1.202); force (-0.001, 0.010, 0.037)
C10: at (-0.603, 1.661, -2.664); force (-0.006, -0.010, -0.015)
C11: at (-1.938, 2.037, -3.260); force (0.001, 0.015, 0.013)
C12: at (-0.782, 2.981, -3.376); force (0.001, 0.008, -0.021)
H13: at (-0.146, -4.198, 4.618); force (-0.004, -0.015, 0.004)
H14: at (1.408, -0.407, 3.574); force (0.008, -0.005, -0.007)
H15: at (-0.321, -0.101, 3.616); force (0.005, -0.004, -0.002)
H16: at (-0.573, -1.142, 1.366); force (0.018, -0.018, -0.010)
H17: at (2.593, -1.374, 1.498); force (-2.511, -0.545, -0.882)
H18: at (0.295, -2.785, -0.168); force (-0.032, 0.016, 0.010)
H19: at (2.112, -3.128, -0.216); force (-0.022, 0.004, 0.000)
H20: at (0.903, 0.050, -1.035); force (-0.007, 0.013, 0.007)
H21: at (-1.024, 2.410, -0.654); force (0.005, -0.012, -0.011)
H22: at (-0.035, 0.906, -3.189); force (0.003, 0.000, -0.001)
H23: at (-2.257, 1.509, -4.145); force (0.000, -0.009, -0.004)
H24: at (-2.728, 2.291, -2.568); force (0.003, -0.006, -0.007)
H25: at (-0.793, 3.869, -2.763); force (0.003, 0.006, 0.007)
H26: at (-0.311, 3.097, -4.340); force (-0.004, -0.008, 0.012)